Calculated isomers (gas phase, 298.15 K, from a machine-learned potential, ±0.2 kcal/mol)

C10H13N3S2

| isomer | ΔH relative to the lowest isomer listed (kcal/mol) |
| --- | --- |
| C(=N\[C@@H]1CCCSCS1)/c1cccnn1 | 0.0 |
| C(=N/[C@@H]1CCCSCS1)/c1cccnn1 | 6.4 |

C11H13NO3

| isomer | ΔH relative to the lowest isomer listed (kcal/mol) |
| --- | --- |
| C=C[C@@H](OC/C=C/c1ccco1)C(N)=O | 0.0 |
| C=C[C@@H](OC/C=C\c1ccco1)C(N)=O | 0.7 |

C7H12O

| isomer | ΔH relative to the lowest isomer listed (kcal/mol) |
| --- | --- |
| CC(C)C(=O)C1CC1 | 0.0 |
| CO[C@H]1[C@@H]2CCC[C@@H]21 | 16.1 |